Geometry, computed (gas phase, Å, at the energy minimum)

Cl[C@@H]1CC[C@@]23CCNCN[C@H]2CC[C@@H]3N1, C11H20ClN3:

Rotational constants (GHz): 0.991, 0.366, 0.312

35
Cl[C@@H]1CC[C@@]23CCNCN[C@H]2CC[C@@H]3N1 C11H20ClN3
H -2.79 1.44 1.53
H -0.21 -2.07 -0.61
H -2.82 -0.02 0.58
H -1.72 -1.23 -0.54
H 2.50 0.91 1.28
C -0.67 -1.10 -0.79
C 1.40 0.23 -0.48
C -0.99 1.12 0.35
C 2.40 0.02 0.66
H 2.17 -1.27 2.44
H 0.95 2.13 -3.16
Cl -3.24 -0.98 3.13
C 0.33 -0.52 1.53
H 1.63 0.49 -3.14
H -1.42 -1.14 -2.81
N -0.80 -1.24 2.11
H 0.32 -1.31 -2.72
C -1.78 -0.21 2.43
H 1.08 2.20 -0.86
H 1.61 -0.60 -1.16
H -1.42 0.46 3.22
H -0.83 0.85 -3.51
H -1.37 1.53 -0.58
C -0.53 -0.77 -2.30
N 1.54 1.42 -1.31
H -0.53 -1.70 2.98
H 0.48 0.41 2.11
N -0.42 0.67 -2.60
H 3.39 -0.23 0.28
C -2.18 0.61 1.20
H -0.47 1.92 0.89
C 1.72 -1.11 1.46
C -0.02 -0.05 0.11
C 0.95 1.19 -2.61
H 1.74 -2.05 0.90

Cl[C@@H]1CC[C@@H]2[C@@H](CN[C@]34CCCC[C@H]3CNCC4)CC[C@@H]2N1, C18H32ClN3:

Rotational constants (GHz): 0.628, 0.104, 0.098

54
Cl[C@@H]1CC[C@@H]2[C@@H](CN[C@]34CCCC[C@H]3CNCC4)CC[C@@H]2N1 C18H32ClN3
H -0.01 -1.06 -3.38
H -0.69 0.76 1.22
C -2.72 -2.79 -4.24
C -1.20 0.72 -1.86
C 0.05 -0.61 -0.08
H 0.47 2.00 5.23
C -1.21 -0.52 -0.93
C 1.23 2.08 2.30
H -3.51 -1.59 -1.87
C 1.27 0.64 1.72
H -2.07 -0.48 -0.26
C 2.61 0.40 1.02
H 1.81 4.09 1.76
H 2.95 1.71 3.55
H 2.22 1.53 -0.77
H 0.03 -1.54 0.50
C 1.14 1.33 4.70
H -2.80 0.15 -3.23
C 1.73 3.11 1.28
H 0.13 -0.58 4.79
H -2.89 -2.82 -0.79
H -2.79 -3.52 -5.04
H 0.18 2.32 2.48
C 1.11 -0.39 2.87
N 3.01 2.81 0.65
H 1.82 0.92 5.44
C 2.97 1.49 0.02
H 3.39 0.37 1.79
C -2.95 -3.40 -2.87
H -1.31 -1.75 -5.24
H 0.99 3.19 0.48
H -1.79 1.54 -1.47
H -3.95 -3.84 -2.84
H 0.91 -0.67 -0.75
C 0.34 0.19 4.05
C -1.36 -1.75 -1.86
H 0.62 -1.29 2.49
H 2.10 -0.70 3.22
N -1.50 -2.11 -4.32
N 0.18 0.59 0.74
H -1.40 0.84 -4.05
H 2.07 3.16 3.97
C -2.75 -2.37 -1.78
C 1.94 2.12 3.65
H -0.62 -2.52 -1.62
H -2.22 -4.21 -2.76
H 2.61 -0.59 0.55
H -0.18 1.08 -1.96
H -0.63 0.56 3.71
C -1.71 0.21 -3.21
H 3.93 1.29 -0.44
Cl -4.23 -1.71 -4.63
C -1.09 -1.19 -3.26
H 3.75 2.82 1.34

Cl[C@@H]1CC[C@@H]2[C@H](CN[C@@]34CCCC[C@H]3CNCC4)CC[C@H]2N1, C18H32ClN3:

Rotational constants (GHz): 0.383, 0.205, 0.172

54
Cl[C@@H]1CC[C@@H]2[C@H](CN[C@@]34CCCC[C@H]3CNCC4)CC[C@H]2N1 C18H32ClN3
H 2.21 0.13 -1.51
H -0.31 4.84 1.58
N -0.04 -0.53 -0.49
C 0.48 1.29 -2.10
N 1.11 3.70 0.61
H -1.93 1.94 -0.85
H 1.05 1.59 0.56
C -0.77 -1.74 -0.10
C -2.26 -1.45 0.22
H -2.61 -0.67 -0.46
H 0.25 1.55 -3.14
H 0.78 -4.02 -2.22
H -1.44 0.20 2.98
H -2.14 3.37 1.25
H -1.36 0.17 -2.03
N -1.27 -0.31 2.12
C -0.05 3.80 1.40
H -1.68 3.65 -1.13
C -0.67 -2.82 -1.18
C -1.25 2.77 -0.65
C -1.21 2.95 0.88
H -0.71 -3.14 1.50
H -1.11 1.96 1.33
H 1.72 -3.16 1.88
C -0.29 -0.00 -1.82
H -0.19 -1.75 3.27
H 2.75 3.12 -1.42
H 0.85 -4.70 0.15
C 1.32 -2.76 0.95
H 0.04 -0.74 -2.56
H -2.67 -1.89 2.30
H 2.43 -4.09 -0.33
H -1.24 -3.68 -0.83
C 1.21 2.45 -0.11
H 1.95 3.97 1.12
C 0.77 -3.26 -1.44
C 0.15 2.50 -1.20
C -0.11 -2.27 1.19
C 2.01 1.12 -1.92
C -2.46 -1.01 1.68
H -2.87 -2.34 0.02
H -0.28 0.17 0.20
C -0.14 -1.23 2.31
H -1.16 -2.47 -2.10
H 1.35 -2.41 -1.80
H 0.78 -0.65 2.30
H -3.32 -0.34 1.76
Cl 0.25 3.22 3.17
H 2.55 1.20 -2.86
H 1.93 -1.89 0.68
C 2.47 2.20 -0.91
H 0.44 3.38 -1.78
H 3.32 1.87 -0.30
C 1.39 -3.80 -0.16

Cl[C@@H]1CC[C@H]2[C@@H](CN[C@@]34CCCC[C@H]3CNCC4)CC[C@@H]2N1, C18H32ClN3:

Rotational constants (GHz): 0.384, 0.165, 0.150

54
Cl[C@@H]1CC[C@H]2[C@@H](CN[C@@]34CCCC[C@H]3CNCC4)CC[C@@H]2N1 C18H32ClN3
Cl 4.51 3.28 -1.20
C -1.63 0.78 0.01
C 0.88 -2.41 -1.22
H 0.17 3.74 -0.04
C -1.13 -1.56 -2.51
H -1.91 2.84 0.33
H -0.26 -3.52 -2.66
H 0.78 3.60 2.35
H -0.94 -1.11 2.76
H -0.79 -0.52 -2.50
H -1.44 2.73 2.62
H 1.38 -1.44 -1.15
H 1.41 1.11 0.75
C 2.94 2.51 -0.85
C 1.29 2.20 0.83
H 2.25 2.64 -2.87
H -1.71 -1.69 -3.42
H -2.92 -1.36 1.33
C 0.19 2.64 -0.12
H 1.68 -3.16 -1.22
H 1.84 4.02 -1.85
H 0.31 -3.15 3.24
N -0.70 -0.32 0.23
H 3.13 1.43 -0.94
C -1.11 2.12 0.53
C 0.72 -2.67 1.30
C 0.54 2.32 -1.56
H -0.21 2.70 -2.26
C 0.09 -2.49 -2.53
C -0.03 -2.65 -0.02
C -1.22 -1.68 0.02
H 1.21 2.02 3.01
C -1.29 -2.12 2.51
N -0.19 -3.07 2.37
H 1.17 -1.68 1.48
H -0.89 1.07 2.41
H 0.11 -0.19 -0.36
H 1.53 -3.40 1.25
C -2.00 -1.83 -1.29
H -1.93 -2.46 3.33
H -2.39 -2.85 -1.34
C 0.70 2.53 2.19
H -2.52 -3.05 1.03
C -2.09 -2.07 1.22
H -2.55 0.56 0.54
H 0.59 1.23 -1.72
H 3.27 2.65 1.14
N 2.53 2.89 0.49
H -2.87 -1.16 -1.28
H -1.90 0.90 -1.05
C 1.91 2.93 -1.88
H 0.73 -2.26 -3.38
H -0.47 -3.65 -0.14
C -0.77 2.09 2.04

Cl[C@@H]1CC[C@@H]2CC[C@@H](Br)C[C@@H]2C1, C10H16BrCl:

Rotational constants (GHz): 1.241, 0.254, 0.228

28
Cl[C@@H]1CC[C@@H]2CC[C@@H](Br)C[C@@H]2C1 C10H16BrCl
C -1.04 -0.09 -0.30
Cl 1.71 3.44 0.83
H 1.74 -1.70 0.77
H -0.98 -2.85 0.05
C 0.61 2.34 -0.06
H -1.93 -1.02 1.43
H -0.53 1.88 1.68
C 1.03 -2.14 0.08
Br 1.78 -3.91 -0.29
H 0.46 2.81 -1.03
H 0.35 -1.91 -1.93
C -0.72 2.24 0.67
H -1.17 3.23 0.76
H -2.60 1.19 0.46
H 1.50 0.59 0.76
C -0.93 -0.91 0.99
C -1.65 1.29 -0.08
H 1.95 -1.24 -1.65
H -1.70 -0.65 -0.98
H -0.25 -2.86 1.65
H -0.32 -0.38 1.73
C 1.26 0.98 -0.23
H 2.20 1.09 -0.77
H -1.89 1.73 -1.05
H 0.16 0.48 -1.98
C 0.96 -1.35 -1.22
C 0.33 0.03 -0.99
C -0.33 -2.29 0.73